Proton affinities of CSC(=O)CC1CCC1, computed (gas phase, 298.15 K, ±0.5 kcal/mol)

{"ion_formed": "CSC(=[OH+])CC1CCC1", "atom": "O", "proton_affinity_kcal_per_mol": 204.7}
{"ion_formed": "C[SH+]C(=O)CC1CCC1", "atom": "S", "proton_affinity_kcal_per_mol": 191.6}